Geometry and vibrations (computed, isolated molecules, Å, at the energy minimum)

N#CCC(=O)C(=O)CCN, C6H8N2O2

Vibrational wavenumbers, cm⁻¹: 32, 61, 82, 110, 132, 188, 241, 287, 332, 347, 376, 421, 469, 543, 588, 727, 815, 833, 892, 913, 940, 962, 1024, 1048, 1095, 1138, 1213, 1249, 1264, 1320, 1359, 1382, 1421, 1440, 1484, 1526, 1661, 1768, 1785, 2310, 3022, 3070, 3074, 3092, 3116, 3142, 3500, 3592
Zero-point energy: 367 kJ/mol
Entropy at 298.15 K (vibrations below 60 cm^-1 counted as 60): 430.3 J/(mol K)
Rotational constants (GHz): 2.405, 0.804, 0.721

18
N#CCC(=O)C(=O)CCN
C 1.7910 -2.7961 -0.4486
O -1.7397 -0.9043 0.9191
C -1.1235 -0.3311 0.0493
H -1.1415 1.1707 -1.4589
H -0.6781 3.0368 0.0879
C -1.4086 1.0710 -0.4074
H 1.3941 2.0830 1.0751
N 0.8268 1.5351 0.4435
H -2.4665 1.2829 -0.2726
C 0.0544 -1.0455 -0.6198
H -0.9187 1.9728 1.4735
O 0.3957 -0.7695 -1.7413
N 2.6673 -3.3289 -0.9796
H -0.0741 -2.8389 0.5291
H 1.2342 1.6297 -0.4791
C 0.6932 -2.1240 0.2330
H 1.0518 -1.6549 1.1504
C -0.5576 2.0113 0.4462

CC(=O)NC[C@H](C)Br, C5H10BrNO

Vibrational wavenumbers, cm⁻¹: 33, 49, 71, 87, 199, 241, 276, 300, 358, 401, 457, 508, 554, 616, 674, 850, 916, 969, 1009, 1046, 1061, 1112, 1140, 1167, 1233, 1281, 1323, 1344, 1405, 1415, 1418, 1465, 1480, 1495, 1495, 1504, 1552, 1747, 3039, 3058, 3062, 3111, 3115, 3132, 3138, 3145, 3156, 3653
Zero-point energy: 394 kJ/mol
Entropy at 298.15 K (vibrations below 60 cm^-1 counted as 60): 423.1 J/(mol K)
Rotational constants (GHz): 2.250, 0.754, 0.621

18
CC(=O)NC[C@H](C)Br
H 0.0979 -0.6250 -1.9022
H 1.8253 -0.1760 -0.3464
H -0.8933 -1.2568 -0.5758
Br 0.2643 2.3027 -1.3055
N 0.9617 -0.5707 -0.0204
H -1.1332 1.0656 0.3089
C 0.8181 -0.8094 1.3132
H 2.0348 0.1758 2.7429
H -2.6949 1.8570 -1.4800
O -0.2643 -1.0762 1.8067
H -2.8803 0.1192 -1.2098
C -0.9360 0.8555 -0.7384
H 2.9802 -0.6947 1.5226
C -0.2011 -0.4664 -0.8669
C 2.0803 -0.7243 2.1326
H 2.1189 -1.5800 2.8006
C -2.1991 0.8938 -1.5655
H -1.9793 0.7100 -2.6164

C[C@H](CC#N)C(F)(F)F, C5H6F3N

Vibrational wavenumbers, cm⁻¹: 67, 75, 132, 216, 224, 259, 317, 366, 394, 436, 496, 578, 582, 678, 820, 889, 916, 971, 1042, 1123, 1140, 1180, 1223, 1265, 1304, 1328, 1371, 1422, 1430, 1485, 1512, 1519, 2303, 3056, 3070, 3082, 3125, 3137, 3150
Zero-point energy: 285 kJ/mol
Entropy at 298.15 K (vibrations below 60 cm^-1 counted as 60): 392.6 J/(mol K)
Rotational constants (GHz): 3.175, 0.965, 0.875

15
C[C@H](CC#N)C(F)(F)F
C 0.0552 -0.6656 -1.3067
N 2.2656 2.2878 -0.7643
H 0.6296 -1.5377 -0.9973
H -0.9787 1.0002 -0.4114
C 1.6423 1.5747 -0.1022
H -0.8091 -1.0022 -1.8728
C 0.8295 0.6682 0.7061
F -0.6142 -1.7293 1.3181
H 0.6783 -0.0576 -1.9589
H 0.5021 1.2003 1.5976
F -2.3385 -1.1156 0.1798
F -1.6863 0.0576 1.8630
C -0.3717 0.1510 -0.0954
C -1.2573 -0.6648 0.8196
H 1.4532 -0.1670 1.0248

O=C(/C=C\O)COc1ccccc1, C10H10O3

Vibrational wavenumbers, cm⁻¹: 33, 46, 55, 118, 171, 243, 274, 297, 369, 386, 420, 493, 516, 528, 597, 621, 639, 704, 735, 765, 796, 803, 836, 903, 913, 929, 980, 998, 1014, 1017, 1040, 1047, 1104, 1112, 1114, 1171, 1198, 1212, 1262, 1292, 1295, 1334, 1361, 1380, 1408, 1481, 1492, 1497, 1534, 1634, 1640, 1652, 1695, 3057, 3114, 3186, 3188, 3193, 3205, 3211, 3216, 3246, 3284
Zero-point energy: 479 kJ/mol
Entropy at 298.15 K (vibrations below 60 cm^-1 counted as 60): 441.6 J/(mol K)
Rotational constants (GHz): 1.546, 0.456, 0.424

23
O=C(/C=C\O)COc1ccccc1
C -2.5694 -1.9320 -0.7586
H 2.0024 1.5042 2.9064
C -0.7243 -1.1023 -2.0725
H -0.2605 2.4443 -0.3996
C -2.3888 -0.8893 0.1367
H 3.1127 -0.9747 2.2098
H 2.0651 -0.4019 0.0477
O 1.1490 2.3140 1.6942
H -1.8584 -2.8403 -2.5731
C -1.7292 -2.0330 -1.8663
C 1.9886 0.2705 0.8854
H -0.0656 -1.1623 -2.9269
H -1.2605 0.8517 0.6633
C 2.5644 -0.0522 2.0712
O 0.4706 0.8066 -1.4577
C -1.3809 0.0557 -0.0559
C 1.2683 1.5106 0.7608
O 2.5208 0.6996 3.1555
C -0.5512 -0.0560 -1.1670
H 1.3674 2.5551 -1.0771
H -3.3519 -2.6591 -0.5990
C 0.6622 1.8906 -0.5786
H -3.0307 -0.7998 1.0015

N#C[C@](O)(CC(N)=O)c1ccc(N)cc1, C10H11N3O2

Vibrational wavenumbers, cm⁻¹: 26, 38, 61, 80, 118, 156, 192, 229, 256, 288, 292, 326, 360, 378, 412, 416, 444, 462, 520, 530, 587, 596, 614, 636, 649, 669, 706, 736, 786, 828, 833, 850, 878, 915, 960, 975, 982, 1035, 1074, 1096, 1112, 1140, 1150, 1200, 1240, 1257, 1293, 1310, 1334, 1358, 1425, 1460, 1464, 1481, 1560, 1633, 1635, 1658, 1676, 1745, 2279, 3061, 3119, 3170, 3175, 3186, 3217, 3570, 3592, 3606, 3672, 3747
Zero-point energy: 535 kJ/mol
Entropy at 298.15 K (vibrations below 60 cm^-1 counted as 60): 497.3 J/(mol K)
Rotational constants (GHz): 1.366, 0.317, 0.305

26
N#C[C@](O)(CC(N)=O)c1ccc(N)cc1
C -1.9061 1.2308 1.4518
H -2.1387 1.5367 2.4635
H 1.9825 0.1580 0.5786
H 1.7919 0.3467 -1.1686
N -3.5390 2.8068 0.5989
O 2.9159 -2.2211 -1.4584
C 1.8479 -0.3813 -0.3583
N 4.1415 -1.0836 0.0495
N 0.6642 -2.8778 1.6435
H 4.9136 -1.7124 -0.0818
H 1.1063 -2.1859 -1.8090
H -0.4270 -0.1768 2.0751
O 0.2635 -1.7675 -1.5603
H 4.1725 -0.4196 0.7981
H -2.8180 1.8132 -1.7544
C -0.6219 -0.1422 -0.0658
H -4.2286 2.8945 -0.1283
C 0.5616 -2.1304 0.7669
C 0.4976 -1.1294 -0.3350
C -2.5977 1.8013 0.3814
C -1.3109 0.4235 -1.1345
H -3.9666 2.7866 1.5094
C -0.9322 0.2688 1.2276
H -1.0896 0.0961 -2.1392
C 3.0047 -1.3193 -0.6363
C -2.2875 1.3842 -0.9142

CO[C@H](C=O)/C=C/[SiH3], C5H10O2Si

Vibrational wavenumbers, cm⁻¹: 65, 67, 99, 129, 147, 156, 195, 241, 304, 321, 410, 520, 619, 634, 646, 812, 826, 923, 949, 956, 974, 1007, 1026, 1074, 1090, 1168, 1187, 1212, 1260, 1270, 1332, 1353, 1393, 1486, 1505, 1514, 1658, 1784, 2249, 2251, 2256, 2929, 3004, 3008, 3068, 3148, 3152, 3155
Zero-point energy: 362 kJ/mol
Entropy at 298.15 K (vibrations below 60 cm^-1 counted as 60): 424.5 J/(mol K)
Rotational constants (GHz): 2.737, 0.811, 0.654

18
CO[C@H](C=O)/C=C/[SiH3]
C 0.7547 0.4559 1.8733
H -1.4055 -0.0107 -1.0857
H -1.7094 2.8049 -2.5488
Si -0.6326 1.8138 -2.7435
H 1.5404 -1.0195 0.5469
C 0.5236 0.5121 -0.5469
C -0.3651 -2.2571 1.6660
H -0.1996 -1.8604 2.6715
H -0.2178 0.7445 2.3141
H 0.4724 -2.9085 1.4042
C -0.5620 0.6309 -1.3186
C 0.6284 -0.4159 0.6294
H 0.6649 2.5108 -2.8407
O -0.5156 -1.2224 0.7126
O 1.8038 0.8364 2.3248
H -1.2861 -2.8309 1.6584
H 1.4055 1.1223 -0.7130
H -0.9000 1.0937 -4.0042